## Bond strengths, calculated (isolated molecules, 298.15 K, some bonds left out, ±2 kJ/mol)

### CP(C)Oc1nnns1

bond: radicals formed | bond dissociation enthalpy (kJ/mol)
C-H: [CH2]P(C)Oc1nnns1 + [H] | 417
C-O: CP(C)[O] + [c]1nnns1 | 320
C-P: [CH3] + C[P]Oc1nnns1 | 315
O-P: C[P]C + [O]c1nnns1 | 306

### CP(C)Sc1nnno1

C-H: [CH2]P(C)Sc1nnno1 + [H] | 412
C-P: [CH3] + C[P]Sc1nnno1 | 304
P-S: C[P]C + [S]c1nnno1 | 301

### CP(C)c1c[nH]cn1

C-H: CP(C)c1[c][nH]cn1 + [H] | 505
C-H: CP(C)c1c[nH][c]n1 + [H] | 484
C-H: [CH2]P(C)c1c[nH]cn1 + [H] | 414
N-H: CP(C)C1=C[N]C=N1 + [H] | 407
C-P: C[P]C + [c]1c[nH]cn1 | 388
C-P: [CH3] + C[P]c1c[nH]cn1 | 298

### CP(C)c1c[nH]nn1

C-H: CP(C)c1[c][nH]nn1 + [H] | 509
C-H: [CH2]P(C)c1c[nH]nn1 + [H] | 414
C-P: C[P]C + [c]1c[nH]nn1 | 396
C-P: [CH3] + C[P]c1c[nH]nn1 | 300